Distorted molecules, computed positions (Å) and forces (eV/Å, ±0.009). Atoms in the order of the SMILES, hydrogens last

COc1cc(-c2ccc([N+](=O)[O-])cc2)on1

Energy above the relaxed shape: 1.719 eV

atom	x (Å)	y (Å)	z (Å)	Fx (eV/Å)	Fy (eV/Å)	Fz (eV/Å)
C1	-0.193	-4.208	-3.171	-1.298	2.106	3.742
O2	0.691	-3.117	-2.674	0.071	-1.433	-2.438
C3	0.178	-2.256	-1.855	-3.620	-1.850	1.561
C4	0.863	-1.170	-1.323	-2.465	0.358	1.227
C5	-0.073	-0.682	-0.428	1.967	2.471	1.092
C6	0.016	0.598	0.502	-3.434	-4.963	-2.333
C7	1.105	1.347	0.461	1.722	3.426	1.749
C8	1.167	2.505	1.335	-0.608	-2.916	-2.574
C9	0.060	2.731	2.072	-2.178	0.088	1.441
N10	0.048	3.863	2.950	1.053	4.360	1.837
O11	-0.957	4.191	3.645	1.700	-1.437	-1.566
O12	1.094	4.608	2.944	-2.136	-1.926	-0.027
C13	-1.138	1.977	2.103	2.579	-2.482	-2.878
C14	-1.161	0.830	1.237	1.596	3.339	2.147
O15	-1.155	-1.395	-0.350	-1.197	-0.989	-0.557
N16	-1.113	-2.507	-1.302	3.770	2.234	-0.442
H17	-1.111	-3.857	-3.646	0.242	0.337	0.277
H18	0.345	-4.769	-3.808	2.090	-1.608	-2.111
H19	-0.418	-4.778	-2.251	-0.273	0.070	-0.674
H20	1.792	-0.763	-1.550	1.229	0.329	-0.425
H21	1.917	1.162	-0.207	0.350	-0.236	-0.200
H22	1.973	3.152	1.233	1.130	1.054	0.386
H23	-1.873	2.181	2.796	-1.473	0.590	1.073
H24	-1.998	0.202	1.253	-0.814	-0.922	-0.309

Bond to hydrogen, length, relaxed length, force on H away from its neighbour:
C1–H17 1.092 1.088 -0.216
C1–H18 1.005 1.083 3.355
C1–H19 1.105 1.088 -0.541
C4–H20 1.039 1.074 1.320
C7–H21 1.068 1.081 0.432
C8–H22 1.039 1.079 1.496
C13–H23 1.031 1.079 1.889
C14–H24 1.047 1.080 1.200

C#C[C@@H]1NC(=O)[C@@H]1S

Energy above the relaxed shape: 0.553 eV

atom	x (Å)	y (Å)	z (Å)	Fx (eV/Å)	Fy (eV/Å)	Fz (eV/Å)
C1	-1.674	1.575	-1.114	-3.200	4.849	-1.569
C2	-1.039	0.628	-0.854	1.993	-3.503	0.974
C3	-0.295	-0.590	-0.563	0.963	-0.156	-1.756
N4	-0.501	-1.220	0.686	-4.901	-1.377	1.069
C5	0.652	-0.866	1.273	0.214	-0.835	2.076
O6	0.993	-0.951	2.428	0.395	0.262	-0.659
C7	1.162	-0.396	-0.058	2.270	0.287	-1.238
S8	1.875	1.211	-0.099	-0.004	1.306	0.338
H9	-2.263	2.473	-1.428	1.028	-1.553	0.646
H10	-0.314	-1.278	-1.417	-0.298	0.190	0.094
H11	-1.476	-1.461	1.058	2.303	0.444	-0.304
H12	1.961	-1.056	-0.554	-1.404	0.728	0.787
H13	0.888	1.907	0.570	0.638	-0.642	-0.459

Bond to hydrogen, length, relaxed length, force on H away from its neighbour:
C1–H9 1.119 1.062 -1.969
C3–H10 1.097 1.089 -0.187
N4–H11 1.071 1.007 -2.302
C7–H12 1.149 1.088 -1.734
S8–H13 1.381 1.337 -1.002

CC(C)(C)COC(=S)CCF

Energy above the relaxed shape: 0.595 eV

atom	x (Å)	y (Å)	z (Å)	Fx (eV/Å)	Fy (eV/Å)	Fz (eV/Å)
C1	1.878	-1.484	-0.204	-0.041	0.006	0.009
C2	0.899	-1.117	0.909	0.025	0.023	-0.010
C3	1.556	-1.347	2.268	-0.002	0.002	-0.022
C4	-0.368	-1.959	0.796	0.003	-0.018	0.003
C5	0.549	0.360	0.834	0.039	-0.030	0.018
O6	-0.042	0.624	-0.449	0.158	-0.076	0.360
C7	-0.483	1.848	-0.699	-0.053	-0.812	-1.170
S8	-0.410	3.121	0.321	-0.129	-0.062	-0.303
C9	-1.074	1.808	-2.136	-2.059	8.556	4.685
C10	-2.606	2.069	-1.987	0.844	-0.990	-0.665
F11	-3.154	0.945	-1.386	-0.237	-0.006	0.088
H12	2.168	-2.531	-0.117	0.004	-0.014	-0.005
H13	2.782	-0.877	-0.144	0.016	0.010	0.002
H14	1.429	-1.334	-1.185	0.010	-0.005	0.011
H15	1.823	-2.398	2.380	0.002	-0.011	0.012
H16	2.466	-0.755	2.371	0.002	0.000	0.003
H17	0.881	-1.081	3.082	-0.004	-0.002	0.007
H18	-1.068	-1.714	1.595	-0.011	0.003	0.009
H19	-0.868	-1.793	-0.157	-0.002	0.005	-0.008
H20	-0.124	-3.019	0.874	0.002	0.000	-0.001
H21	1.434	0.991	0.940	-0.018	-0.016	0.000
H22	-0.166	0.644	1.608	-0.003	-0.009	0.011
H23	-0.704	2.784	-2.591	-0.192	-1.419	0.078
H24	-0.857	1.014	-2.627	1.383	-5.158	-3.127
H25	-2.875	2.935	-1.384	0.409	-0.003	0.002
H26	-3.039	2.156	-2.982	-0.144	0.025	0.012

Bond to hydrogen, length, relaxed length, force on H away from its neighbour:
C1–H12 1.090 1.090 0.014
C1–H13 1.091 1.091 0.019
C1–H14 1.089 1.089 -0.015
C3–H15 1.090 1.090 0.012
C3–H16 1.090 1.090 0.002
C3–H17 1.090 1.090 0.007
C4–H18 1.090 1.090 0.014
C4–H19 1.089 1.089 0.009
C4–H20 1.091 1.091 0.000
C5–H21 1.092 1.092 -0.024
C5–H22 1.091 1.091 0.007
C9–H23 1.139 1.089 -1.310
C9–H24 0.958 1.089 6.188
C10–H25 1.089 1.089 -0.102
C10–H26 1.089 1.089 0.048